Calculated positions (Å), relaxed molecules. Atoms in no particular order

{"atoms": ["C", "H", "H", "H", "C", "O", "C", "H", "C", "C", "C", "H", "H", "H", "C", "C", "C", "C", "C", "C", "C", "H", "H", "C", "H", "C", "H", "H", "H", "H", "O"],
 "positions": [[-0.234, -1.154, -2.795], [-0.2, -2.804, -0.593], [-1.728, 2.683, -1.155], [-1.079, 3.634, 2.969], [-1.179, 2.901, 2.181], [-1.082, -1.99, -2.979], [-1.542, 2.362, -0.137], [-0.899, 1.22, 3.487], [0.607, -2.225, -0.16], [-1.08, 1.544, 2.472], [-1.21, 0.601, 1.459], [0.648, -1.561, -4.388], [-1.124, -0.453, 1.69], [1.262, -3.815, 1.117], [2.469, -2.055, 1.361], [-1.413, 3.308, 0.873], [0.813, -0.91, -0.578], [-1.441, 0.999, 0.142], [-0.125, -0.266, -1.578], [1.856, -0.176, -0.018], [-1.515, -0.008, -0.973], [-2.178, 0.354, -1.76], [3.108, -2.498, 2.11], [1.43, -2.794, 0.803], [2.014, 0.848, -0.33], [2.68, -0.745, 0.948], [0.315, 0.679, -1.897], [3.484, -0.163, 1.377], [-1.923, -0.953, -0.618], [-1.499, 4.361, 0.639], [0.764, -0.925, -3.671]]}

Bonds of each atom but hydrogen, with their lengths:
C1: O6 1.205, C19 1.510, O31 1.348
C5: H4 1.081, C10 1.391, C16 1.390
O6: C1 1.205
C7: H3 1.083, C16 1.390, C18 1.395
C9: H2 1.084, C17 1.395, C24 1.389
C10: C5 1.391, H8 1.081, C11 1.390
C11: C10 1.390, H13 1.082, C18 1.395
C15: H23 1.080, C24 1.392, C26 1.390
C16: C5 1.390, C7 1.390, H30 1.082
C17: C9 1.395, C19 1.515, C20 1.393
C18: C7 1.395, C11 1.395, C21 1.504
C19: C1 1.510, C17 1.515, C21 1.538, H27 1.090
C20: C17 1.393, H25 1.082, C26 1.391
C21: C18 1.504, C19 1.538, H22 1.091, H29 1.089
C24: C9 1.389, H14 1.081, C15 1.392
C26: C15 1.390, C20 1.391, H28 1.081
O31: C1 1.348, H12 0.965

Double bond: C1=O6
Aromatic bonds: C5:C10, C5:C16, C7:C16, C7:C18, C9:C17, C9:C24, C10:C11, C11:C18, C15:C24, C15:C26, C17:C20, C20:C26

SMILES: O=C(O)[C@@H](Cc1ccccc1)c1ccccc1

Atoms in the order of the SMILES: O6, C1, O31, C19, C21, C18, C7, C16, C5, C10, C11, C17, C9, C24, C15, C26, C20

{"atoms": ["O", "H", "O", "H", "O", "H", "H", "C", "H", "H", "C", "O", "C", "N", "C", "C", "H", "O", "H", "H", "C"],
 "positions": [[0.139, -0.405, 0.336], [3.238, 1.973, 3.872], [1.547, -0.883, 1.952], [-2.222, -3.297, -2.373], [-2.717, -0.394, -3.308], [-2.48, -2.845, -4.08], [-0.841, -2.875, -3.37], [-2.043, -1.23, -2.786], [3.231, 0.839, 2.507], [2.967, 2.582, 2.225], [-1.322, 0.275, -1.165], [1.399, 1.588, 3.141], [0.849, -0.052, 1.459], [-0.653, 0.651, -0.153], [2.787, 1.749, 2.911], [-1.892, -2.658, -3.189], [0.952, 2.07, 1.176], [-1.264, -0.979, -1.669], [-1.974, 0.986, -1.65], [-0.377, 1.534, 2.191], [0.676, 1.37, 1.972]]}

Bonds of each atom but hydrogen, with their lengths:
O1: C13 1.375, N14 1.408
O3: C13 1.192
O5: C8 1.194
C8: O5 1.194, C16 1.491, O18 1.385
C11: N14 1.270, O18 1.353, H19 1.080
O12: C15 1.416, C21 1.392
C13: O1 1.375, O3 1.192, C21 1.522
N14: O1 1.408, C11 1.270
C15: H2 1.085, H9 1.090, H10 1.094, O12 1.416
C16: H4 1.088, H6 1.084, H7 1.088, C8 1.491
O18: C8 1.385, C11 1.353
C21: O12 1.392, C13 1.522, H17 1.095, H20 1.088

Double bonds: O3=C13, O5=C8, C11=N14

SMILES: COCC(=O)O/N=C\OC(C)=O

Atoms in the order of the SMILES: C15, O12, C21, C13, O3, O1, N14, C11, O18, C8, C16, O5